Calculated molecules in contact (isolated molecules, best geometry found, against the relaxed molecules far apart, from a machine-learned potential, ±0.4 kJ/mol)

pair	interaction energy (kJ/mol)	closest contact
O[C@@H]([SiH3])CBr with furan (c1ccoc1)	-18	H···O 1.98 Å
N/C=C/O with uracil (O=c1cc[nH]c(=O)[nH]1)	-44	H···O 1.88 Å
O=C(O)CBr with acetylene (C#C)	-22	H···C 2.25 Å
C=C(C)C(C)=O with tetrahydrofuran (C1CCOC1)	-25	H···H 2.34 Å
OC(O)CS with trimethylamine (CN(C)C)	-28	H···N 1.81 Å
C=CNC(N)=O with thiophene (c1ccsc1)	-26	H···C 2.60 Å

21
O[C@@H]([SiH3])CBr and c1ccoc1, interaction energy -18 kJ/mol
O -1.163 -0.301 0.188
C -1.471 0.460 1.343
Si -3.351 0.339 1.552
C -0.755 -0.048 2.570
Br 1.185 0.182 2.408
H -0.236 -0.159 -0.045
H -1.212 1.516 1.198
H -3.734 -1.072 1.743
H -4.006 0.892 0.356
H -3.749 1.118 2.744
H -0.902 -1.115 2.708
H -1.033 0.499 3.466
C 3.275 -0.073 -2.327
C 2.288 -0.639 -3.200
C 1.121 -0.610 -2.517
O 1.307 -0.068 -1.281
C 2.628 0.252 -1.184
H 4.322 0.070 -2.526
H 2.433 -1.014 -4.197
H 0.117 -0.919 -2.743
H 2.933 0.691 -0.254

21
N/C=C/O and O=c1cc[nH]c(=O)[nH]1, interaction energy -44 kJ/mol
N -0.758 -0.466 -3.885
C -0.044 0.094 -2.801
C 1.158 -0.320 -2.397
O 1.920 0.295 -1.433
H -1.720 -0.654 -3.646
H -0.335 -1.320 -4.218
H -0.498 0.969 -2.353
H 1.652 -1.184 -2.818
H 1.441 1.075 -1.104
O 0.303 1.886 0.157
C 0.032 1.100 1.055
C -0.871 1.387 2.153
C -1.096 0.442 3.082
N -0.498 -0.787 3.017
C 0.373 -1.160 2.009
O 0.884 -2.254 1.961
N 0.595 -0.168 1.079
H -1.336 2.356 2.197
H -1.755 0.595 3.923
H -0.676 -1.493 3.709
H 1.229 -0.394 0.314

12
O=C(O)CBr and C#C, interaction energy -22 kJ/mol
O -0.079 -1.197 0.727
C -0.304 -0.779 -0.375
O -0.084 0.485 -0.767
C -0.871 -1.557 -1.538
Br -1.199 -3.397 -1.112
H 0.273 0.976 -0.008
H -0.177 -1.519 -2.371
H -1.811 -1.108 -1.845
C 1.019 1.473 2.061
C 1.113 2.580 1.595
H 0.916 0.481 2.432
H 1.203 3.562 1.201